**Computed effects of one substituent (gas phase)**

Length of the C-C bond

| substituent | molecule | length of the C-C bond (Å) |
| --- | --- | --- |
| chloro | CP(C)CC(=O)Cl | 1.489 |
| bromo | CP(C)CC(=O)Br | 1.489 |
| H | CP(C)CC=O | 1.490 |
| trifluoromethyl | CP(C)CC(=O)C(F)(F)F | 1.492 |
| 2-oxopropyl | CC(=O)CC(=O)CP(C)C | 1.496 |
| allyl | C=CCC(=O)CP(C)C | 1.500 |
| methyl | CC(=O)CP(C)C | 1.507 |
| amino | CP(C)CC(N)=O | 1.512 |

Length of the C-S bond

| substituent | molecule | length of the C-S bond (Å) |
| --- | --- | --- |
| nitro | O=Cc1cccc(S(=O)(=O)NC[N+](=O)[O-])c1 | 1.759 |
| bromo | O=Cc1cccc(S(=O)(=O)NCBr)c1 | 1.760 |
| hydroxy | O=Cc1cccc(S(=O)(=O)NCO)c1 | 1.761 |
| cyano | N#CCNS(=O)(=O)c1cccc(C=O)c1 | 1.761 |
| chloro | O=Cc1cccc(S(=O)(=O)NCCl)c1 | 1.761 |
| carboxy | O=Cc1cccc(S(=O)(=O)NCC(=O)O)c1 | 1.762 |
| vinyl | C=CCNS(=O)(=O)c1cccc(C=O)c1 | 1.763 |
| fluoro | O=Cc1cccc(S(=O)(=O)NCF)c1 | 1.763 |
| methylsulfonyl | CS(=O)(=O)CNS(=O)(=O)c1cccc(C=O)c1 | 1.763 |
| trifluoromethyl | O=Cc1cccc(S(=O)(=O)NCC(F)(F)F)c1 | 1.763 |
| hydroxymethyl | O=Cc1cccc(S(=O)(=O)NCCO)c1 | 1.763 |
| ethynyl | C#CCNS(=O)(=O)c1cccc(C=O)c1 | 1.764 |
| methoxy | COCNS(=O)(=O)c1cccc(C=O)c1 | 1.765 |
| methoxycarbonyl | COC(=O)CNS(=O)(=O)c1cccc(C=O)c1 | 1.765 |
| mercapto | O=Cc1cccc(S(=O)(=O)NCS)c1 | 1.766 |
| formyl | O=CCNS(=O)(=O)c1cccc(C=O)c1 | 1.766 |
| dimethylamino | CN(C)CNS(=O)(=O)c1cccc(C=O)c1 | 1.766 |
| methylthio | CSCNS(=O)(=O)c1cccc(C=O)c1 | 1.766 |
| carbamoyl | NC(=O)CNS(=O)(=O)c1cccc(C=O)c1 | 1.767 |
| acetyl | CC(=O)CNS(=O)(=O)c1cccc(C=O)c1 | 1.767 |
| ethyl | CCCNS(=O)(=O)c1cccc(C=O)c1 | 1.767 |
| isopropyl | CC(C)CNS(=O)(=O)c1cccc(C=O)c1 | 1.767 |
| methyl | CCNS(=O)(=O)c1cccc(C=O)c1 | 1.768 |
| amino | NCNS(=O)(=O)c1cccc(C=O)c1 | 1.768 |
| cyclopropyl | O=Cc1cccc(S(=O)(=O)NCC2CC2)c1 | 1.768 |
| tert-butyl | CC(C)(C)CNS(=O)(=O)c1cccc(C=O)c1 | 1.768 |
| aminomethyl | NCCNS(=O)(=O)c1cccc(C=O)c1 | 1.769 |
| H | CNS(=O)(=O)c1cccc(C=O)c1 | 1.769 |
| acetoxy | CC(=O)OCNS(=O)(=O)c1cccc(C=O)c1 | 1.770 |
| acetamido | CC(=O)NCNS(=O)(=O)c1cccc(C=O)c1 | 1.770 |